Computed enthalpies of isomers (gas phase, 298.15 K)

**C7H10N2O2 (±0.2 kcal/mol)**

isomer	relative enthalpy (kcal/mol)
CC#C/C=C\N(C)C[N+](=O)[O-]	0.0
CC#C/C=C/N(C)C[N+](=O)[O-]	1.4

**C10H13F2NO2 (±0.7 kcal/mol)**

isomer	relative enthalpy (kcal/mol)
Nc1ccc([C@H](O)[C@@H](O)CC(F)F)cc1	0.0
Nc1ccc(C[C@H](O)[C@@H](O)C(F)F)cc1	2.2
CO[C@](O)(CC(F)F)c1ccc(N)cc1	4.3
COc1ccc(C[C@](N)(O)C(F)F)cc1	9.6
CO[C@H]1c2ocnc2C[C@H](C)[C@H]1C(F)F	19.6
Nc1ccc(COCOCC(F)F)cc1	20.2
COC(Cc1ccncc1)(OC)C(F)F	28.8

**C7H7NO2 (±0.2 kcal/mol)**

isomer	relative enthalpy (kcal/mol)
O=C/C=N/Cc1ccco1	0.0
O=C/C=N\Cc1ccco1	5.2

**C11H8N2O3 (±0.7 kcal/mol)**

isomer	relative enthalpy (kcal/mol)
CC(=O)NC(=O)C(=O)c1ccc(C#N)cc1	0.0
N#Cc1ccc([C@H]2NC(=O)[C@@H]2C(=O)O)cc1	5.7
N#C[C@H]1C(=O)NC(=O)[C@@H]1Oc1ccccc1	9.3
O=[N+]([O-])c1ccc(-c2ccnc(O)c2)cc1	60.1
O=c1cc(-c2ccc([N+](=O)[O-])cc2)cc[nH]1	61.1
O=[N+]([O-])c1ccc(-c2ncccc2O)cc1	68.7
O=Cc1ccc(-c2ccc([N+](=O)[O-])cc2)[nH]1	68.8
O=[N+]([O-])c1ncccc1Oc1ccccc1	87.7

**C8H18N2O2S (±0.2 kcal/mol)**

isomer	relative enthalpy (kcal/mol)
CC(C)[C@H]1CC[C@H](S(N)(=O)=O)NC1	0.0
CC(C)[C@H]1CC[C@@H](S(N)(=O)=O)NC1	0.5

**C11H13F3N4O5S (±1 kcal/mol)**

isomer	relative enthalpy (kcal/mol)
Nc1ccnc(C(=O)C[C@H]2N[C@@H](S(N)(=O)=O)[C@H](OC(F)(F)F)O2)c1	0.0
CC(C)C(=O)Nc1nc(/C=N\OC(=O)OCN)sc1OC(F)(F)F	28.1